# Computed tautomers (isolated molecules, 298.15 K, ±1.5 kJ/mol)

| tautomer A | tautomer B | ΔH (A to B) (kJ/mol) | ΔG (A to B) (kJ/mol) | B at equilibrium (%) |
| --- | --- | --- | --- | --- |
| NC1C=C(S)C(O)O1 | NC1CC(S)C(=O)O1 | -94.7 | -93.1 | >99 |
| NC1CC(S)=C(O)O1 | NC1CC(S)C(=O)O1 | -81.2 | -80.6 | >99 |
| NC1CC(=S)C(O)O1 | NC1CC(S)C(=O)O1 | -102.6 | -102.8 | >99 |
| NC1CC(=[N+]([O-])O)C(=O)O1 | NC1CC([N+](=O)[O-])C(=O)O1 | -20.3 | -21.3 | >99 |
| NC1CC([N+](=O)[O-])=C(O)O1 | NC1CC([N+](=O)[O-])C(=O)O1 | -39.8 | -40.6 | >99 |
| NC1CC(c2ccccc2)=C(O)O1 | NC1CC(c2ccccc2)C(=O)O1 | -78.0 | -76.7 | >99 |
| NC1CC=C(O)O1 | NC1CCC(=O)O1 | -102.9 | -100.8 | >99 |